**Computed tautomers (isolated molecules, 298.15 K, machine-learned potential, ±0.02 eV)**

tautomer A: tautomer B; ΔH (A to B) (eV); ΔG (A to B) (eV); B at equilibrium (%)
CSc1ccc2[nH]c(Br)nc2c1: CSc1ccc2nc(Br)[nH]c2c1; -0.012; -0.012; 62